## Conformers (calculated, isolated molecules, atoms numbered as in the SMILES, hydrogens last, ±0.1 kcal/mol)

### CC(C)(CCc1ccccc1)c1ccnnc1

conformer	shape	energy above the lowest (kcal/mol)
1	C1-C2-C4-C5 166°; C2-C4-C5-C6 58°; C4-C5-C6-C7 58°; C1-C2-C12-C13 -124°	0.00
2	C1-C2-C4-C5 -62°; C2-C4-C5-C6 -176°; C4-C5-C6-C7 -85°; C1-C2-C12-C13 -2°	0.42
3	C1-C2-C4-C5 -62°; C2-C4-C5-C6 -175°; C4-C5-C6-C7 81°; C1-C2-C12-C13 1°	0.42
4	C1-C2-C4-C5 -62°; C2-C4-C5-C6 -175°; C4-C5-C6-C7 -84°; C1-C2-C12-C13 179°	0.78
5	C1-C2-C4-C5 -77°; C2-C4-C5-C6 64°; C4-C5-C6-C7 -115°; C1-C2-C12-C13 2°	0.96

### C=CCc1cccc(N(C)C)c1

conformer	shape	energy above the lowest (kcal/mol)
1	C1-C2-C3-C4 0°; C2-C3-C4-C5 -91°; C7-C8-N9-C10 -165°	0.00
2	C1-C2-C3-C4 -120°; C2-C3-C4-C5 -108°; C7-C8-N9-C10 162°	0.04
3	C1-C2-C3-C4 122°; C2-C3-C4-C5 -73°; C7-C8-N9-C10 -17°	0.21
4	C1-C2-C3-C4 121°; C2-C3-C4-C5 -80°; C7-C8-N9-C10 161°	0.26

### C=C(CCO)CO/C=C\C(N)=O

conformer	shape	energy above the lowest (kcal/mol)
1	C1-C2-C3-C4 -124°; C2-C3-C4-O5 -81°; C3-C4-O5-H19 131°; C1-C2-C6-O7 110°; C2-C6-O7-C8 -63°	0.00
2	C1-C2-C3-C4 -63°; C2-C3-C4-O5 -60°; C3-C4-O5-H19 64°; C1-C2-C6-O7 123°; C2-C6-O7-C8 177°; hydrogen bond N11-H···O5 2.22 Å	0.30
3	C1-C2-C3-C4 -16°; C2-C3-C4-O5 -66°; C3-C4-O5-H19 55°; C1-C2-C6-O7 -126°; C2-C6-O7-C8 68°	0.82
4	C1-C2-C3-C4 106°; C2-C3-C4-O5 68°; C3-C4-O5-H19 76°; C1-C2-C6-O7 0°; C2-C6-O7-C8 -83°	1.06
5	C1-C2-C3-C4 113°; C2-C3-C4-O5 72°; C3-C4-O5-H19 -76°; C1-C2-C6-O7 -99°; C2-C6-O7-C8 -176°	1.17

### C=C/C=C(/C(=O)O)C1CC1

conformer	shape	energy above the lowest (kcal/mol)
1	C1-C2-C3-C4 180°; C3-C4-C5-O6 -170°; C4-C5-O7-H15 -179°; C3-C4-C8-C9 -51°	0.00
2	C1-C2-C3-C4 179°; C3-C4-C5-O6 -10°; C4-C5-O7-H15 -178°; C3-C4-C8-C9 119°	0.15
3	C1-C2-C3-C4 -180°; C3-C4-C5-O6 0°; C4-C5-O7-H15 180°; C3-C4-C8-C9 36°	2.13
4	C1-C2-C3-C4 180°; C3-C4-C5-O6 -3°; C4-C5-O7-H15 5°; C3-C4-C8-C9 122°	2.85
5	C1-C2-C3-C4 -32°; C3-C4-C5-O6 9°; C4-C5-O7-H15 179°; C3-C4-C8-C9 -116°	3.50